**Bonds broken and formed (calculated, isolated molecules, 298.15 K, bond dissociation enthalpies in kJ/mol, ±2 kJ/mol)**

O=CCn1cnnn1 + S (hydrogen sulfide) -> O=CS + Cn1cnnn1; broken C-C in O=CCn1cnnn1 318, S-H in S (hydrogen sulfide) 380; formed C-S in O=CS 309, C-H in Cn1cnnn1 404; ΔH 698 - 713 = -15 kJ/mol

CC#CC(C)(O)OC + F (hydrogen fluoride) -> COC(C)(O)F + C#CC (propyne); broken C-C in CC#CC(C)(O)OC 494, F-H in F (hydrogen fluoride) 570; formed C-F in COC(C)(O)F 515, C-H in C#CC (propyne) 558; ΔH 1064 - 1073 = -9 kJ/mol